# Electron affinities of radicals, computed (isolated molecules, 298.15 K, machine-learned potential, ±2 kJ/mol)

{"radical": "CCOC1CCC2CC[N]C2C1", "anion": "CCOC1CCC2CC[N-]C2C1", "electron_affinity_kj_per_mol": 80.3}
{"radical": "CCOC1CCCC2(C(=O)OC3CCC3)CCCSC2N1C[NH]", "anion": "CCOC1CCCC2(C(=O)OC3CCC3)CCCSC2N1C[NH-]", "electron_affinity_kj_per_mol": 142.3}
{"radical": "CCOC1CCCC2[N]SCC21", "anion": "CCOC1CCCC2[N-]SCC21", "electron_affinity_kj_per_mol": 78.8}